Calculated positions (Å), molecules relaxed and distorted. Atoms in the order of the SMILES, hydrogens last

CSC[C@@H](OC(C)=O)c1ccncc1:

Relaxed:
atom x y z
C1 0.015 -2.195 -2.679
S2 -0.027 -0.406 -2.894
C3 -0.879 0.071 -1.382
C4 -0.080 -0.150 -0.099
O5 1.141 0.587 -0.193
C6 2.265 -0.130 -0.427
C7 3.422 0.782 -0.683
O8 2.309 -1.332 -0.428
C9 -0.863 0.339 1.088
C10 -0.753 1.642 1.561
C11 -1.551 2.035 2.628
N12 -2.433 1.238 3.236
C13 -2.532 -0.010 2.772
C14 -1.777 -0.502 1.714
H15 0.432 -2.606 -3.594
H16 0.655 -2.472 -1.844
H17 -0.992 -2.585 -2.543
H18 -1.096 1.135 -1.485
H19 -1.830 -0.460 -1.309
H20 0.158 -1.205 0.026
H21 3.450 1.577 0.060
H22 3.288 1.240 -1.662
H23 4.343 0.211 -0.669
H24 -0.050 2.332 1.119
H25 -1.478 3.043 3.016
H26 -3.243 -0.651 3.276
H27 -1.898 -1.528 1.393

8.283 eV higher:
atom x y z
C1 -0.010 -2.004 -2.577
S2 0.167 -0.482 -2.930
C3 -0.811 0.076 -1.193
C4 0.014 -0.132 -0.038
O5 0.984 0.691 -0.157
C6 2.299 -0.088 -0.510
C7 3.398 0.764 -0.630
O8 2.186 -1.337 -0.565
C9 -0.723 0.223 1.114
C10 -0.754 1.572 1.671
C11 -1.497 2.095 2.621
N12 -2.417 1.295 3.214
C13 -2.463 0.105 2.905
C14 -1.784 -0.485 1.813
H15 0.692 -2.705 -3.709
H16 0.737 -2.341 -1.792
H17 -0.868 -2.500 -2.491
H18 -1.322 0.922 -1.543
H19 -1.804 -0.398 -1.306
H20 0.068 -1.292 -0.018
H21 3.445 1.546 0.177
H22 3.300 1.144 -1.550
H23 4.453 0.113 -0.826
H24 -0.026 2.286 1.040
H25 -1.532 3.088 2.982
H26 -3.274 -0.802 3.260
H27 -1.841 -1.544 1.344

C=COCC#CC:

4.377 eV higher:
atom x y z
C1 1.690 -1.157 -0.786
C2 2.281 0.095 -0.403
O3 1.585 1.326 -0.529
C4 0.159 1.146 -1.009
C5 -0.575 0.604 -0.074
C6 -1.287 0.257 0.784
C7 -2.246 -0.493 2.058
H8 0.742 -1.384 -1.108
H9 2.571 -1.904 -0.885
H10 3.190 0.269 -0.145
H11 0.130 0.650 -1.911
H12 -0.168 2.406 -1.269
H13 -2.361 0.080 2.848
H14 -2.031 -1.574 1.964
H15 -3.338 -0.678 1.389

Relaxed:
atom x y z
C1 1.777 -1.055 -0.915
C2 2.225 0.152 -0.567
O3 1.538 1.322 -0.539
C4 0.190 1.270 -0.981
C5 -0.708 0.621 -0.025
C6 -1.454 0.098 0.765
C7 -2.343 -0.540 1.730
H8 0.754 -1.256 -1.190
H9 2.471 -1.879 -0.896
H10 3.247 0.317 -0.262
H11 0.142 0.767 -1.950
H12 -0.103 2.308 -1.117
H13 -2.359 0.015 2.665
H14 -2.015 -1.556 1.939
H15 -3.359 -0.582 1.342

COC[C@@H]1C[C@@H]1/C=C\[SiH3]:

Relaxed:
atom x y z
C1 0.285 -2.118 1.643
O2 -0.425 -1.368 0.685
C3 0.239 -1.367 -0.563
C4 -0.493 -0.451 -1.488
C5 0.260 0.231 -2.594
C6 -0.219 1.032 -1.416
C7 0.775 1.567 -0.443
C8 0.537 1.782 0.860
Si9 -1.055 1.462 1.766
H10 -0.298 -2.111 2.561
H11 1.267 -1.674 1.835
H12 0.425 -3.151 1.312
H13 1.272 -1.021 -0.434
H14 0.274 -2.387 -0.965
H15 -1.516 -0.736 -1.692
H16 -0.228 0.357 -3.548
H17 1.325 0.045 -2.648
H18 -1.082 1.663 -1.588
H19 1.756 1.804 -0.845
H20 1.359 2.199 1.437
H21 -0.855 0.475 2.844
H22 -2.139 1.037 0.866
H23 -1.463 2.729 2.418

0.253 eV higher:
atom x y z
C1 0.285 -2.118 1.643
O2 -0.425 -1.368 0.685
C3 0.239 -1.367 -0.563
C4 -0.493 -0.451 -1.488
C5 0.260 0.231 -2.594
C6 -0.219 1.032 -1.416
C7 0.775 1.567 -0.443
C8 0.537 1.782 0.860
Si9 -1.142 1.429 1.694
H10 -0.298 -2.111 2.561
H11 1.267 -1.674 1.835
H12 0.425 -3.151 1.312
H13 1.272 -1.021 -0.434
H14 0.274 -2.387 -0.965
H15 -1.516 -0.736 -1.692
H16 -0.228 0.357 -3.548
H17 1.325 0.045 -2.648
H18 -1.082 1.663 -1.588
H19 1.756 1.804 -0.845
H20 1.359 2.199 1.437
H21 -0.855 0.475 2.844
H22 -2.139 1.037 0.866
H23 -1.463 2.729 2.418

O=C1C[C@@H]1[C@@H]1CO1:

Relaxed:
atom x y z
O1 -2.620 0.189 -1.290
C2 -1.487 -0.119 -1.069
C3 -0.508 -1.189 -0.860
C4 -0.108 0.325 -0.807
C5 0.270 0.918 0.509
C6 1.239 0.264 1.383
O7 -0.165 0.201 1.661
H8 -0.544 -1.691 0.099
H9 -0.164 -1.774 -1.701
H10 0.446 0.703 -1.659
H11 0.147 1.993 0.587
H12 1.677 -0.673 1.064
H13 1.815 0.852 2.084

1.585 eV higher:
atom x y z
O1 -2.600 0.235 -1.221
C2 -1.450 -0.193 -1.075
C3 -0.528 -1.250 -0.963
C4 -0.167 0.400 -0.811
C5 0.181 1.020 0.455
C6 1.264 0.284 1.338
O7 -0.253 0.211 1.629
H8 -0.491 -1.694 0.100
H9 -0.214 -1.862 -1.644
H10 0.355 0.795 -1.662
H11 0.165 1.969 0.682
H12 1.759 -0.638 0.994
H13 1.781 0.745 2.133

CC/C(O)=C/C(=O)CCC(C)=O:

5.153 eV higher:
atom x y z
C1 -2.081 -3.630 -1.848
C2 -1.313 -3.188 -0.459
C3 -1.050 -1.741 -0.313
O4 -2.159 -1.045 -0.538
C5 0.214 -1.256 -0.241
C6 0.452 0.265 -0.075
O7 -0.498 0.924 -0.141
C8 1.826 0.612 0.174
C9 1.879 2.216 0.285
C10 1.173 2.626 1.554
C11 0.474 4.056 1.714
O12 1.071 1.799 2.434
H13 -3.141 -2.828 -1.977
H14 -2.197 -4.544 -1.870
H15 -1.265 -3.325 -2.712
H16 -2.003 -3.548 0.260
H17 -0.587 -3.835 -0.347
H18 -1.695 -0.080 -0.309
H19 0.973 -1.898 -0.195
H20 2.419 0.155 1.031
H21 2.335 0.414 -0.812
H22 2.943 2.635 0.373
H23 1.353 2.653 -0.495
H24 1.236 4.798 1.322
H25 -0.379 3.945 1.011
H26 0.208 4.200 2.540

Relaxed:
atom x y z
C1 -2.011 -3.556 -1.852
C2 -1.365 -3.223 -0.509
C3 -1.074 -1.766 -0.380
O4 -2.156 -1.000 -0.433
C5 0.177 -1.249 -0.229
C6 0.380 0.174 -0.107
O7 -0.562 0.979 -0.150
C8 1.792 0.677 0.072
C9 1.826 2.179 0.275
C10 1.163 2.581 1.579
C11 0.541 3.947 1.621
O12 1.155 1.833 2.533
H13 -2.933 -2.994 -1.981
H14 -2.243 -4.618 -1.909
H15 -1.342 -3.307 -2.674
H16 -2.041 -3.499 0.302
H17 -0.440 -3.781 -0.376
H18 -1.835 -0.067 -0.339
H19 1.023 -1.915 -0.180
H20 2.224 0.167 0.934
H21 2.375 0.380 -0.802
H22 2.860 2.531 0.319
H23 1.342 2.696 -0.551
H24 1.234 4.695 1.237
H25 -0.332 3.943 0.968
H26 0.241 4.194 2.635

NC[C@@H]1C[C@H]1C=O:

0.303 eV higher:
atom x y z
N1 -2.284 0.719 0.377
C2 -1.015 1.136 -0.130
C3 0.210 0.445 0.312
C4 1.424 0.447 -0.538
C5 0.555 -0.797 -0.493
C6 1.078 -1.959 0.251
O7 1.795 -1.868 1.222
H8 -2.391 -0.247 0.094
H9 -2.314 0.727 1.388
H10 -0.905 2.262 0.273
H11 -1.041 1.300 -1.183
H12 0.381 0.330 1.375
H13 1.401 1.013 -1.457
H14 2.383 0.358 -0.050
H15 -0.057 -1.014 -1.357
H16 0.771 -2.951 -0.123

Relaxed:
atom x y z
N1 -2.284 0.719 0.377
C2 -1.005 1.238 -0.093
C3 0.210 0.445 0.312
C4 1.424 0.447 -0.538
C5 0.555 -0.797 -0.493
C6 1.078 -1.959 0.251
O7 1.795 -1.868 1.222
H8 -2.391 -0.247 0.094
H9 -2.314 0.727 1.388
H10 -0.905 2.262 0.273
H11 -1.041 1.300 -1.183
H12 0.381 0.330 1.375
H13 1.401 1.013 -1.457
H14 2.383 0.358 -0.050
H15 -0.057 -1.014 -1.357
H16 0.771 -2.951 -0.123

NC(=O)CCC(=O)c1ccc(C(F)(F)F)cc1:

Relaxed:
atom x y z
N1 -2.014 -3.803 -2.383
C2 -1.801 -2.461 -2.323
O3 -2.690 -1.668 -2.078
C4 -0.396 -2.007 -2.671
C5 -0.051 -0.731 -1.930
C6 0.075 -0.977 -0.444
O7 -0.025 -2.098 0.015
C8 0.342 0.187 0.457
C9 0.459 -0.048 1.828
C10 0.715 0.999 2.698
C11 0.854 2.290 2.197
C12 1.185 3.415 3.134
F13 2.509 3.531 3.310
F14 0.647 3.232 4.343
F15 0.750 4.593 2.676
C16 0.737 2.539 0.836
C17 0.479 1.486 -0.033
H18 -1.234 -4.428 -2.313
H19 -2.905 -4.131 -2.055
H20 0.326 -2.791 -2.451
H21 -0.376 -1.826 -3.746
H22 -0.835 0.010 -2.095
H23 0.886 -0.305 -2.295
H24 0.343 -1.059 2.190
H25 0.799 0.819 3.760
H26 0.838 3.546 0.459
H27 0.382 1.686 -1.089

4.401 eV higher:
atom x y z
N1 -2.056 -3.844 -2.385
C2 -1.804 -2.398 -2.351
O3 -2.720 -1.713 -1.992
C4 -0.325 -1.981 -2.702
C5 -0.122 -0.674 -1.839
C6 0.108 -0.941 -0.558
O7 -0.009 -2.044 -0.088
C8 0.351 0.236 0.269
C9 0.393 -0.062 1.786
C10 0.623 0.945 2.623
C11 0.828 2.233 2.148
C12 1.186 3.370 3.075
F13 2.490 3.557 3.377
F14 0.624 3.217 4.356
F15 0.760 4.654 2.752
C16 0.773 2.478 0.801
C17 0.472 1.572 -0.112
H18 -1.233 -4.400 -2.230
H19 -2.874 -4.061 -2.084
H20 0.243 -2.747 -2.519
H21 -0.363 -1.712 -3.754
H22 -0.811 0.060 -2.248
H23 0.944 -0.207 -2.196
H24 0.260 -1.050 2.227
H25 0.722 0.832 3.809
H26 0.843 3.381 0.559
H27 0.357 1.734 -1.033